## Calculated conformers of C=CC/C(=C\CCO)C1CC1 (gas phase, atoms numbered as in the SMILES, hydrogens last, ±0.004 eV)

| conformer | shape | ΔE (eV) |
| --- | --- | --- |
| 1 | C1-C2-C3-C4 116°; C2-C3-C4-C5 -116°; C4-C5-C6-C7 98°; C5-C6-C7-O8 -67°; C6-C7-O8-H22 55° | 0.000 |
| 2 | C1-C2-C3-C4 -115°; C2-C3-C4-C5 -102°; C4-C5-C6-C7 -102°; C5-C6-C7-O8 63°; C6-C7-O8-H22 -52° | 0.010 |